Bond dissociation enthalpies (calculated, isolated molecules, 298.15 K, ±0.6 kcal/mol):

**COCC(=O)c1cccc(Cc2ccccc2)c1**

bond  radicals formed                                         bond dissociation enthalpy (kcal/mol)
C-O   C[O] (methoxy radical) + [CH2]C(=O)c1cccc(Cc2ccccc2)c1  77.6
C-C   [CH2]OC + O=[C]c1cccc(Cc2ccccc2)c1                      78.5
C-O   [CH3] (methyl radical) + [O]CC(=O)c1cccc(Cc2ccccc2)c1   83.3
C-H   COCC(=O)c1cccc([CH]c2ccccc2)c1 + [H] (hydrogen atom)    83.6
C-H   CO[CH]C(=O)c1cccc(Cc2ccccc2)c1 + [H] (hydrogen atom)    84.3
C-C   [CH2]c1cccc(C(=O)COC)c1 + [c]1ccccc1 (phenyl radical)   91.1
C-C   COCC(=O)c1c[c]ccc1 + [CH2]c1ccccc1 (benzyl radical)     91.1
C-H   [CH2]OCC(=O)c1cccc(Cc2ccccc2)c1 + [H] (hydrogen atom)   96.8
C-C   COC[C]=O + [c]1cccc(Cc2ccccc2)c1                        97.3
C-H   COCC(=O)c1[c]c(Cc2ccccc2)ccc1 + [H] (hydrogen atom)     111.5
C-H   COCC(=O)c1[c]ccc(Cc2ccccc2)c1 + [H] (hydrogen atom)     112.1
C-H   COCC(=O)c1c[c]cc(Cc2ccccc2)c1 + [H] (hydrogen atom)     112.5
C-H   COCC(=O)c1cccc(Cc2c[c]ccc2)c1 + [H] (hydrogen atom)     112.6
C-H   COCC(=O)c1cc[c]c(Cc2ccccc2)c1 + [H] (hydrogen atom)     112.6
C-H   COCC(=O)c1cccc(Cc2[c]cccc2)c1 + [H] (hydrogen atom)     112.7
C-H   COCC(=O)c1cccc(Cc2cc[c]cc2)c1 + [H] (hydrogen atom)     112.9

**Nc1ccc(CC(=O)CO)cc1**

bond  radicals formed                                   bond dissociation enthalpy (kcal/mol)
C-C   [CH2]c1ccc(N)cc1 + O=[C]CO                        73.8
C-H   Nc1ccc([CH]C(=O)CO)cc1 + [H] (hydrogen atom)      80.3
C-H   Nc1ccc(CC(=O)[CH]O)cc1 + [H] (hydrogen atom)      80.5
C-C   Nc1ccc(C[C]=O)cc1 + [CH2]O                        82.9
C-O   [CH2]C(=O)Cc1ccc(N)cc1 + [OH] (hydroxyl radical)  90.3
N-H   [NH]c1ccc(CC(=O)CO)cc1 + [H] (hydrogen atom)      91.1
C-C   Nc1cc[c]cc1 + [CH2]C(=O)CO                        97.9
C-N   [NH2] (amino radical) + O=C(CO)Cc1cc[c]cc1        104.6
O-H   Nc1ccc(CC(=O)C[O])cc1 + [H] (hydrogen atom)       106.9
C-H   Nc1c[c]c(CC(=O)CO)cc1 + [H] (hydrogen atom)       112.6
C-H   Nc1[c]cc(CC(=O)CO)cc1 + [H] (hydrogen atom)       113.3

**Cc1ccc(C2NC(=O)C2CN)cc1**

bond  radicals formed                                     bond dissociation enthalpy (kcal/mol)
C-C   Cc1ccc(C2[CH]C(=O)N2)cc1 + [CH2]N                   85.5
C-N   [CH2]C1C(=O)NC1c1ccc(C)cc1 + [NH2] (amino radical)  86.8
C-H   Cc1ccc([C]2NC(=O)C2CN)cc1 + [H] (hydrogen atom)     86.9
C-H   [CH2]c1ccc(C2NC(=O)C2CN)cc1 + [H] (hydrogen atom)   90.5
C-H   Cc1ccc(C2NC(=O)C2[CH]N)cc1 + [H] (hydrogen atom)    91.2
C-H   Cc1ccc(C2NC(=O)[C]2CN)cc1 + [H] (hydrogen atom)     99.4
N-H   Cc1ccc(C2NC(=O)C2C[NH])cc1 + [H] (hydrogen atom)    101.4
C-C   [CH3] (methyl radical) + NCC1C(=O)NC1c1cc[c]cc1     103.5
C-C   Cc1cc[c]cc1 + NCC1[CH]NC1=O                         104.0
N-H   Cc1ccc(C2[N]C(=O)C2CN)cc1 + [H] (hydrogen atom)     108.4
C-H   Cc1[c]cc(C2NC(=O)C2CN)cc1 + [H] (hydrogen atom)     112.4
C-H   Cc1c[c]c(C2NC(=O)C2CN)cc1 + [H] (hydrogen atom)     113.1

**NCc1ccc(O)cn1**

bond  radicals formed                           bond dissociation enthalpy (kcal/mol)
C-N   [NH2] (amino radical) + [CH2]c1ccc(O)cn1  74.1
C-H   N[CH]c1ccc(O)cn1 + [H] (hydrogen atom)    77.3
O-H   NCc1ccc([O])cn1 + [H] (hydrogen atom)     86.7
C-C   [CH2]N + Oc1cc[c]nc1                      92.8
N-H   [NH]Cc1ccc(O)cn1 + [H] (hydrogen atom)    99.4
C-H   NCc1ccc(O)[c]n1 + [H] (hydrogen atom)     105.9
C-O   NCc1cc[c]cn1 + [OH] (hydroxyl radical)    111.0
C-H   NCc1c[c]c(O)cn1 + [H] (hydrogen atom)     112.6
C-H   NCc1[c]cc(O)cn1 + [H] (hydrogen atom)     112.7

**O=[N+]([O-])N1CCOC(O)C1**

bond  radicals formed                                    bond dissociation enthalpy (kcal/mol)
N-N   O=[N+][O-] + OC1C[N]CCO1                           47.3
C-H   O=[N+]([O-])N1[CH]C(O)OCC1 + [H] (hydrogen atom)   93.6
C-H   O=[N+]([O-])N1[CH]COC(O)C1 + [H] (hydrogen atom)   93.9
C-H   O=[N+]([O-])N1CCO[C](O)C1 + [H] (hydrogen atom)    94.8
C-H   O=[N+]([O-])N1C[CH]OC(O)C1 + [H] (hydrogen atom)   98.1
C-O   O=[N+]([O-])N1C[CH]OCC1 + [OH] (hydroxyl radical)  99.0
O-H   [O]C1CN([N+](=O)[O-])CCO1 + [H] (hydrogen atom)    106.3

**CC(N)Cl**

bond  radicals formed                    bond dissociation enthalpy (kcal/mol)
C-Cl  C[CH]N + [Cl] (chlorine atom)      83.2
C-C   [CH3] (methyl radical) + N[CH]Cl   88.2
C-N   C[CH]Cl + [NH2] (amino radical)    89.3
C-H   C[C](N)Cl + [H] (hydrogen atom)    95.2
C-H   [CH2]C(N)Cl + [H] (hydrogen atom)  102.0
N-H   CC([NH])Cl + [H] (hydrogen atom)   104.2

**CC(C)C1CC(=O)N(c2ccccc2)C1**

bond  radicals formed                                       bond dissociation enthalpy (kcal/mol)
C-C   C[CH]C (isopropyl radical) + O=C1C[CH]CN1c1ccccc1     86.8
C-C   [CH3] (methyl radical) + C[CH]C1CC(=O)N(c2ccccc2)C1   88.8
C-H   CC(C)C1[CH]N(c2ccccc2)C(=O)C1 + [H] (hydrogen atom)   93.6
C-H   CC(C)C1[CH]C(=O)N(c2ccccc2)C1 + [H] (hydrogen atom)   94.9
C-H   CC(C)[C]1CC(=O)N(c2ccccc2)C1 + [H] (hydrogen atom)    97.2
C-H   C[C](C)C1CC(=O)N(c2ccccc2)C1 + [H] (hydrogen atom)    97.6
C-H   [CH2]C(C)C1CC(=O)N(c2ccccc2)C1 + [H] (hydrogen atom)  102.0
C-N   CC(C)C1C[N]C(=O)C1 + [c]1ccccc1 (phenyl radical)      108.9
C-H   CC(C)C1CC(=O)N(c2[c]cccc2)C1 + [H] (hydrogen atom)    112.0
C-H   CC(C)C1CC(=O)N(c2c[c]ccc2)C1 + [H] (hydrogen atom)    112.4
C-H   CC(C)C1CC(=O)N(c2cc[c]cc2)C1 + [H] (hydrogen atom)    113.3

**c1ccc(-c2cnc(-c3ccccc3)nc2)cc1**

bond  radicals formed                                         bond dissociation enthalpy (kcal/mol)
C-H   [c]1nc(-c2ccccc2)ncc1-c1ccccc1 + [H] (hydrogen atom)    105.5
C-H   [c]1cccc(-c2ncc(-c3ccccc3)cn2)c1 + [H] (hydrogen atom)  112.6
C-H   [c]1ccccc1-c1cnc(-c2ccccc2)nc1 + [H] (hydrogen atom)    112.7
C-H   [c]1ccc(-c2ncc(-c3ccccc3)cn2)cc1 + [H] (hydrogen atom)  112.7
C-H   [c]1cccc(-c2cnc(-c3ccccc3)nc2)c1 + [H] (hydrogen atom)  112.8
C-H   [c]1ccc(-c2cnc(-c3ccccc3)nc2)cc1 + [H] (hydrogen atom)  113.1
C-H   [c]1ccccc1-c1ncc(-c2ccccc2)cn1 + [H] (hydrogen atom)    113.8
C-C   [c]1ncc(-c2ccccc2)cn1 + [c]1ccccc1 (phenyl radical)     118.2
C-C   [c]1ccccc1 (phenyl radical) + [c]1cnc(-c2ccccc2)nc1     120.3